Calculated isomers (gas phase, 298.15 K, ±1.2 kJ/mol)

C11H9F2NO2

isomer: relative enthalpy (kJ/mol)
- O=C1NC(=O)[C@@H](c2ccc(F)cc2)[C@@H]1CF: 0.0
- O=C1NC(=O)[C@@H](c2ccc(F)cc2)[C@H]1CF: 5.8

C12H19N3O2S

- C1CCO[C@@H]2CCCC[C@@]2(Sc2nnno2)CC1: 6.0
- C1CCO[C@@H]2CCCC[C@]2(Sc2nnno2)CC1: 0.0

C13H21N3O

- C#CN1CN[C@@H]2NC[C@@H]3CCOCC[C@H]3C[C@H]21: 11.8
- C#CN1CN[C@@H]2NC[C@@H]3CCOCC[C@H]3C[C@@H]21: 10.9
- C#CN1CN[C@@H]2NC[C@H]3CCOCC[C@@H]3C[C@@H]21: 0.0
- C#CN1CN[C@@H]2NC[C@@H]3CCOCC[C@@H]3C[C@@H]21: 8.9

C12H20N6OS

- CO[C@@H]1[C@@H]2CCSCC[C@@H]2CC[C@H]1/N=N/c1nn[nH]n1: 7.2
- CO[C@@H]1[C@H]2CCSCC[C@@H]2CC[C@H]1/N=N/c1nn[nH]n1: 0.0

C13H20FN3OS2

- C[C@@H](CCSc1cnns1)[C@@H]1CO[C@@]2(F)CNC[C@@H]2C1: 7.1
- C[C@@H](CCSc1cnns1)[C@@H]1CO[C@]2(F)CNC[C@@H]2C1: 0.0
- C[C@@H](CCSc1cnns1)[C@@H]1CO[C@]2(F)CNC[C@H]2C1: 15.0
- C[C@@H](CCSc1cnns1)[C@H]1CO[C@@]2(F)CNC[C@@H]2C1: 13.6

C13H20N4O

- CC(C)c1nccc(N[C@@H]2CN[C@@H]3OCC[C@@H]32)n1: 8.6
- CC(C)c1nccc(N[C@@H]2CN[C@@H]3OCC[C@H]32)n1: 81.9
- CC(C)c1nccc(N[C@@H]2CN[C@H]3OCC[C@@H]23)n1: 0.0
- CC(C)c1nccc(N[C@@H]2CN[C@H]3OCC[C@H]23)n1: 83.4

C17H24BNO4

- OCC[C@@H]1CC[C@@]2(B(O)O)OCCC[C@]12/C=N\c1ccccc1: 34.5
- OCC[C@@H]1CC[C@@]2(B(O)O)OCCC[C@]12/C=N/c1ccccc1: 4.4
- OCC[C@@H]1CC[C@@]2(B(O)O)OCCC[C@@]12/C=N\c1ccccc1: 5.4
- OCC[C@@H]1CC[C@]2(B(O)O)OCCC[C@@]12/C=N/c1ccccc1: 0.0

C6H10OS

- CCC(=O)/C=C/CS: 0.0
- CC/C=C/C(=O)CS: 4.1
- O=C(CS)CC1CC1: 43.6
- CSCC#CCCO: 130.9
- C=CCC(=O)CSC: 22.4